Proton affinities, calculated (gas phase, 298.15 K, ±0.02 eV):

**O=CC(O)COP(=O)(O)O**

| ion formed | atom | proton affinity (eV) |
| --- | --- | --- |
| O=CC(O)COP(O)(O)=[OH+] | O | 9.164 |
| O=CC(O)C[OH+]P(=O)(O)O | O | 7.995 |

**O=P(O)(O)OC(CO)C1CO1**

| ion formed | atom | proton affinity (eV) |
| --- | --- | --- |
| OCC(OP(O)(O)=[OH+])C1CO1 | O | 9.316 |
| O=P(O)(O)[OH+]C(CO)C1CO1 | O | 8.033 |

**O=P(O)(O)OC(CO)CCl**

| ion formed | atom | proton affinity (eV) |
| --- | --- | --- |
| OCC(CCl)OP(O)(O)=[OH+] | O | 9.157 |
| O=P(O)(O)[OH+]C(CO)CCl | O | 7.928 |

**O=P(O)(O)OC(CO)CF**

| ion formed | atom | proton affinity (eV) |
| --- | --- | --- |
| OCC(CF)OP(O)(O)=[OH+] | O | 9.226 |
| O=P(O)(O)[OH+]C(CO)CF | O | 7.945 |

**O=P(O)(O)OC(CO)OC(F)(F)F**

| ion formed | atom | proton affinity (eV) |
| --- | --- | --- |
| OCC(OC(F)(F)F)OP(O)(O)=[OH+] | O | 8.984 |
| O=P(O)(O)[OH+]C(CO)OC(F)(F)F | O | 7.725 |

**O=P(O)(O)OC(CO)Oc1ccccc1**

| ion formed | atom | proton affinity (eV) |
| --- | --- | --- |
| OCC(Oc1ccccc1)OP(O)(O)=[OH+] | O | 9.398 |

**O=P(O)(O)OC(CO)c1ccc(C(F)(F)F)cc1**

| ion formed | atom | proton affinity (eV) |
| --- | --- | --- |
| OCC(OP(O)(O)=[OH+])c1ccc(C(F)(F)F)cc1 | O | 9.159 |
| O=P(O)(O)[OH+]C(CO)c1ccc(C(F)(F)F)cc1 | O | 8.009 |

**O=P(O)(O)OC(CO)c1ccco1**

| ion formed | atom | proton affinity (eV) |
| --- | --- | --- |
| OCC(OP(O)(O)=[OH+])c1ccco1 | O | 9.321 |
| O=P(O)(O)[OH+]C(CO)c1ccco1 | O | 8.213 |

**O=P(O)(O)OC(CO)c1ccncc1**

| ion formed | atom | proton affinity (eV) |
| --- | --- | --- |
| O=P(O)(O)OC(CO)c1cc[nH+]cc1 | N | 9.782 |
| OCC(OP(O)(O)=[OH+])c1ccncc1 | O | 9.196 |
| O=P(O)(O)[OH+]C(CO)c1ccncc1 | O | 8.020 |

**O=P(O)(O)OC(F)CO**

| ion formed | atom | proton affinity (eV) |
| --- | --- | --- |
| OCC(F)OP(O)(O)=[OH+] | O | 9.016 |
| O=P(O)(O)[OH+]C(F)CO | O | 7.622 |

**O=P(O)(O)OC(O)CO**

| ion formed | atom | proton affinity (eV) |
| --- | --- | --- |
| OCC(O)OP(O)(O)=[OH+] | O | 9.090 |

**O=P(O)(O)OC(S)CO**

| ion formed | atom | proton affinity (eV) |
| --- | --- | --- |
| OCC(S)OP(O)(O)=[OH+] | O | 9.080 |
| O=P(O)(O)OC([SH2+])CO | S | 7.996 |
| O=P(O)(O)[OH+]C(S)CO | O | 7.949 |